**Geometry (computed, isolated molecules, Å, at the energy minimum)**

16
C5H7FO3
F 2.554 0.291 1.946
H -0.690 0.549 2.461
H -0.197 -2.412 -1.902
C 0.237 0.542 1.909
H 1.445 0.128 3.623
O -0.091 0.619 -2.145
C -0.432 -0.346 -1.501
H 1.154 0.949 0.008
O -0.652 1.901 0.235
C 1.363 0.314 2.564
H -1.854 -1.929 -1.572
H -0.573 2.117 -0.701
O -0.391 -0.384 -0.160
C 0.169 0.808 0.448
H -1.104 -1.514 -3.139
C -0.937 -1.633 -2.075
SMILES: CC(=O)O[C@@H](O)/C=C\F

15
C6H6O3
C -1.814 -0.092 -1.206
O 1.728 -0.510 1.916
H 2.194 -0.083 -0.051
H -0.514 -1.147 0.827
H -4.003 -0.474 -1.644
C 0.204 -0.907 0.045
O -0.218 1.402 -0.280
H 0.157 0.140 -1.862
C -2.976 -0.301 -1.440
C -0.402 0.113 -0.925
O 1.069 2.191 1.386
C 1.339 -0.099 0.638
C 0.751 1.301 0.653
H 0.511 -1.818 -0.459
H 1.976 0.285 2.401
SMILES: C#C[C@@H]1C[C@H](O)C(=O)O1

28
C12H14OS
C -0.192 2.445 0.043
H -0.525 0.005 -2.277
O 0.731 -4.050 0.952
H 1.150 -1.191 -1.176
C -0.975 -0.975 0.551
C 1.820 -1.927 0.737
H 0.489 0.371 1.350
H 2.246 -0.106 -0.341
H -1.157 1.937 -3.652
C -0.529 0.993 -1.834
C 0.657 -2.843 1.033
H -0.557 4.531 -0.300
C 0.207 -0.019 0.368
H -1.273 -1.360 -0.428
C -0.900 3.364 -2.069
H 2.625 -2.528 0.319
H -1.836 -0.443 0.959
C -0.551 3.542 -0.736
H 0.079 2.589 1.081
C 1.406 -0.786 -0.194
C -0.176 1.159 -0.493
H -1.434 -2.917 1.400
H -1.178 4.213 -2.676
H 2.161 -1.509 1.687
C -0.888 2.085 -2.616
S -0.490 -1.598 3.170
C -0.642 -2.173 1.442
H -0.268 -2.807 3.699
SMILES: O=C1CC[C@@H](c2ccccc2)C[C@@H]1S